# Effects of one substituent, computed (isolated molecules, 298.15 K, ±2 kJ/mol)

## Bond dissociation enthalpy

substituent: molecule, product, bond dissociation enthalpy (kJ/mol)
methoxycarbonyl: COC(=O)c1ccc(OC)cc1, COC(=O)c1[c]cc(OC)cc1 + [H], 475
allyl: C=CCc1ccc(OC)cc1, C=CCc1[c]cc(OC)cc1 + [H], 471
bromo: COc1ccc(Br)cc1, COc1c[c]c(Br)cc1 + [H], 476
isopropyl: COc1ccc(C(C)C)cc1, COc1c[c]c(C(C)C)cc1 + [H], 468
acetamido: COc1ccc(NC(C)=O)cc1, COc1c[c]c(NC(C)=O)cc1 + [H], 472
acetoxy: COc1ccc(OC(C)=O)cc1, COc1c[c]c(OC(C)=O)cc1 + [H], 475
acetyl: COc1ccc(C(C)=O)cc1, COc1c[c]c(C(C)=O)cc1 + [H], 467
cyano: COc1ccc(C#N)cc1, COc1c[c]c(C#N)cc1 + [H], 478

## Deprotonation enthalpy

substituent: molecule, product, deprotonation enthalpy (kJ/mol)
4-aminophenyl: NCCC(=O)C(=O)Cc1ccc(N)cc1, NCCC(=O)C(=O)[CH-]c1ccc(N)cc1, 1432
fluoro: NCCC(=O)C(=O)CF, NCCC(=O)C(=O)[CH-]F, 1455
benzyl: NCCC(=O)C(=O)CCc1ccccc1, NCCC(=O)C(=O)[CH-]Cc1ccccc1, 1453
isopropenyl: C=C(C)CC(=O)C(=O)CCN, C=C(C)[CH-]C(=O)C(=O)CCN, 1433
H: CC(=O)C(=O)CCN, [CH2-]C(=O)C(=O)CCN, 1474
dihydroxyboryl: NCCC(=O)C(=O)CB(O)O, NCCC(=O)C(=O)[CH-]B(O)O, 1408
tert-butyl: CC(C)(C)CC(=O)C(=O)CCN, CC(C)(C)[CH-]C(=O)C(=O)CCN, 1455